# Electron affinities of radicals, calculated (isolated molecules, 298.15 K, ±0.6 kcal/mol)

radical: anion | electron affinity (kcal/mol)
[CH2]S(=O)CCCc1ccc(Cl)cc1: [CH2-]S(=O)CCCc1ccc(Cl)cc1 | 46.5
CS(=O)[CH]CCc1ccc(Cl)cc1: CS(=O)[CH-]CCc1ccc(Cl)cc1 | 43.3
[CH2]S(=O)CCCc1ccc(N)cc1: [CH2-]S(=O)CCCc1ccc(N)cc1 | 41.9
CS(=O)[CH]CCc1ccc(N)cc1: CS(=O)[CH-]CCc1ccc(N)cc1 | 38.2
CS(=O)CCCc1ccc([NH])cc1: CS(=O)CCCc1ccc([NH-])cc1 | 42.1
[CH2]S(=O)CCCc1ccc([N+](=O)[O-])cc1: [CH2-]S(=O)CCCc1ccc([N+](=O)[O-])cc1 | 50.8
CS(=O)[CH]CCc1ccc([N+](=O)[O-])cc1: CS(=O)[CH-]CCc1ccc([N+](=O)[O-])cc1 | 48.2